Conformers, calculated (gas phase, atoms numbered as in the SMILES, hydrogens last, ±0.1 kcal/mol):

**NC[C@H](C[C@H]1C[C@H](CO)CCCN1)c1ccc2nnoc2c1**

conformer: shape | ΔE (kcal/mol)
1: H23-N1-C2-C3 179°; N1-C2-C3-C4 59°; C2-C3-C4-C5 54°; C3-C4-C5-C6 149°; C6-C7-C8-O9 53°; hydrogen bond N13-H···N1 2.21 Å | 0.00
2: H23-N1-C2-C3 58°; N1-C2-C3-C4 -178°; C2-C3-C4-C5 180°; C3-C4-C5-C6 178°; C6-C7-C8-O9 68° | 0.34
3: H23-N1-C2-C3 -70°; N1-C2-C3-C4 -66°; C2-C3-C4-C5 177°; C3-C4-C5-C6 179°; C6-C7-C8-O9 -180° | 0.67
4: H23-N1-C2-C3 -166°; N1-C2-C3-C4 61°; C2-C3-C4-C5 153°; C3-C4-C5-C6 60°; C6-C7-C8-O9 171° | 1.47
5: H23-N1-C2-C3 176°; N1-C2-C3-C4 -173°; C2-C3-C4-C5 180°; C3-C4-C5-C6 172°; C6-C7-C8-O9 173° | 1.65

**NC[C@H](C[C@H]1C[C@@H](CO)CCCN1)c1ccc2nnoc2c1**

1: H23-N1-C2-C3 -58°; N1-C2-C3-C4 -178°; C2-C3-C4-C5 -179°; C3-C4-C5-C6 172°; C6-C7-C8-O9 -172° | 0.00
2: H23-N1-C2-C3 -67°; N1-C2-C3-C4 -180°; C2-C3-C4-C5 59°; C3-C4-C5-C6 55°; C6-C7-C8-O9 -58° | 0.90
3: H23-N1-C2-C3 -168°; N1-C2-C3-C4 -65°; C2-C3-C4-C5 -177°; C3-C4-C5-C6 177°; C6-C7-C8-O9 -178° | 1.87
4: H23-N1-C2-C3 -58°; N1-C2-C3-C4 61°; C2-C3-C4-C5 152°; C3-C4-C5-C6 56°; C6-C7-C8-O9 -60° | 2.08
5: H23-N1-C2-C3 -59°; N1-C2-C3-C4 62°; C2-C3-C4-C5 154°; C3-C4-C5-C6 62°; C6-C7-C8-O9 -176° | 2.12